## Geometry (computed, isolated molecules, Å, at the energy minimum)

### O=C(NN[C@@H](Br)S(=O)(=O)C(=O)c1nnsn1)C(F)F, C5H4BrF2N5O4S2

23
O=C(NN[C@@H](Br)S(=O)(=O)C(=O)c1nnsn1)C(F)F
C -1.606 -2.437 0.995
O 0.321 1.061 1.762
H 0.457 -2.376 -0.093
Br -1.019 0.192 -1.364
O -1.556 -3.228 0.072
O 2.582 0.971 0.714
F -2.717 -3.573 2.712
S 2.201 3.504 -3.749
N -0.659 -1.516 1.247
N 1.438 3.826 -2.371
N 0.475 -1.509 0.438
N 1.993 1.597 -2.299
C 0.605 -0.386 -0.413
H 1.368 -0.563 -1.162
C -2.777 -2.448 1.973
S 1.158 1.020 0.604
H -0.661 -0.900 2.044
C 0.776 2.565 -0.371
F -2.708 -1.391 2.820
C 1.417 2.684 -1.709
O 0.159 3.428 0.168
H -3.725 -2.419 1.441
N 2.480 1.897 -3.459

Rotational constants (GHz): 0.625, 0.140, 0.132

### CN(C)[C@@H]1C(=O)NC(=O)[C@@H]1c1ccccc1, C12H14N2O2

30
CN(C)[C@@H]1C(=O)NC(=O)[C@@H]1c1ccccc1
H -0.923 -2.843 -1.093
H 2.429 1.112 -2.566
O 0.260 2.084 2.772
C -0.925 -2.164 -0.242
C -2.754 -1.055 -1.267
C 1.117 0.216 0.428
H 4.494 0.298 -1.471
C 1.180 0.708 -0.875
H 4.393 -0.565 0.849
O -2.564 1.909 -0.795
C 2.284 -0.236 1.041
N -1.430 -0.871 -0.679
C -0.168 0.221 1.232
H 0.284 1.046 -1.377
H 0.096 -2.077 0.121
H 2.243 -0.604 2.058
C -0.321 1.617 1.829
N -1.237 2.286 1.036
H -2.667 -1.744 -2.104
C 2.393 0.736 -1.554
H -0.084 -0.495 2.046
C 3.497 -0.209 0.362
C -1.476 0.047 0.434
C 3.553 0.277 -0.939
H -1.551 -2.605 0.549
H -1.420 3.273 1.121
H -3.462 -1.483 -0.539
H -3.143 -0.109 -1.623
H -2.249 -0.262 1.166
C -1.851 1.492 0.081

Rotational constants (GHz): 0.750, 0.465, 0.375

### CCC(=O)/C=C\CSC, C7H12OS

21
CCC(=O)/C=C\CSC
O 0.246 1.045 -0.577
H -2.777 0.477 -0.806
H -1.786 2.774 -1.179
C -2.108 2.448 -0.192
H -1.430 2.892 0.533
C 2.361 -0.417 1.484
C -0.717 0.341 -0.336
H 2.410 0.560 1.010
H 1.341 -0.619 1.805
C 1.754 -1.478 -0.994
H -2.420 0.596 0.893
H 2.117 -2.133 -1.786
H 1.771 -0.448 -1.329
C -2.087 0.936 -0.092
H -3.111 2.830 -0.010
H 3.019 -0.443 2.349
C -0.652 -1.139 -0.247
S 2.945 -1.696 0.360
H 0.286 -2.985 -0.419
C 0.402 -1.915 -0.549
H -1.564 -1.625 0.080

Rotational constants (GHz): 2.955, 0.664, 0.602

### C[S@@](=O)/C=C/C(=O)OCc1ccccc1, C11H12O3S

27
C[S@@](=O)/C=C/C(=O)OCc1ccccc1
C -1.855 1.544 -2.014
H 1.418 -2.811 -1.096
C 1.049 -1.967 0.842
C 2.770 -1.353 2.422
H -3.057 3.893 -1.120
C 0.115 -1.981 1.876
H -2.220 5.137 -2.088
H -1.273 4.076 -1.002
C -0.726 -0.464 -1.226
H -0.220 -1.704 3.976
C -0.762 0.785 -2.022
H -0.292 -2.834 -0.596
C 1.834 -1.372 3.452
H -2.748 1.275 -1.461
H 0.106 1.072 -2.600
O -0.559 3.223 -3.564
C -2.142 4.144 -1.653
H 2.139 -1.144 4.463
C 0.637 -2.271 -0.568
H 3.104 -1.640 0.322
O -1.644 -0.894 -0.571
S -1.916 2.998 -3.022
O 0.470 -1.057 -1.337
H 3.802 -1.110 2.632
C 2.378 -1.651 1.124
C 0.508 -1.687 3.178
H -0.917 -2.209 1.653

Rotational constants (GHz): 1.140, 0.206, 0.200

### CS(=O)(=O)c1ccccc1C(F)F, C8H8F2O2S

21
CS(=O)(=O)c1ccccc1C(F)F
C -2.006 -1.730 0.588
O -0.180 -2.839 -0.866
H 3.082 2.010 1.025
C 2.490 -0.038 0.796
S -0.867 -1.587 -0.751
H 1.616 -1.970 0.403
H -1.398 1.214 -1.856
H 1.009 2.913 0.045
C 1.492 -0.898 0.353
F -2.171 1.379 -0.032
H -1.466 -2.079 1.464
O -1.562 -1.044 -1.882
H -2.482 -0.771 0.763
H 3.401 -0.441 1.213
C 1.140 1.846 0.139
C 0.130 1.001 -0.306
F -0.997 2.953 -0.977
C 0.320 -0.385 -0.192
C -1.127 1.607 -0.884
H -2.734 -2.473 0.269
C 2.311 1.333 0.688

Rotational constants (GHz): 0.925, 0.715, 0.461

### C[C@@H](CB(O)O)O/N=C/[C@H]1C[C@@H](F)[C@@]2(CCO)CC[C@@H](N)O[C@H]2C1, C15H28BFN2O5

52
C[C@@H](CB(O)O)O/N=C/[C@H]1C[C@@H](F)[C@@]2(CCO)CC[C@@H](N)O[C@H]2C1
H 1.986 -4.809 -0.253
C 1.709 -1.373 0.395
N -3.152 -1.043 0.627
N 0.947 2.799 -0.312
H -1.963 -3.343 1.347
C 0.672 1.554 -0.272
C -0.133 -1.328 -1.350
C 0.796 -2.220 -0.498
C -1.767 4.379 1.567
H -0.101 1.109 0.334
H -1.180 5.095 2.152
H -2.824 -0.484 1.404
C 2.567 -4.102 -0.840
C 2.423 -0.251 -0.333
C -0.889 3.168 1.283
O -1.639 5.236 -0.871
H -0.141 0.422 -2.565
B -2.338 5.118 0.289
C 0.600 -0.205 -2.069
H 2.103 1.302 -1.770
F 0.971 -0.801 1.442
H -3.625 -0.429 -0.022
O -3.583 5.670 0.363
H -3.807 6.123 -0.453
H -0.771 4.825 -0.772
H -1.012 -1.936 1.825
H 1.225 -0.639 -2.851
H -1.191 2.151 3.148
H -0.603 -1.979 -2.102
C -0.069 -3.188 0.331
H 2.971 0.342 0.399
H 3.308 -3.651 -0.175
H 2.437 -2.021 0.885
C -2.056 -1.698 -0.006
H -1.456 2.445 0.688
H -2.592 4.069 2.211
H 0.544 -3.669 1.096
O 3.211 -4.882 -1.835
O 0.194 3.677 0.473
H -0.402 -3.983 -0.345
H 0.321 1.702 2.356
H 0.169 3.279 3.140
C -1.299 -2.561 0.980
O -1.163 -0.732 -0.576
H 0.998 -3.565 -2.160
H -2.444 -2.310 -0.830
H 3.164 -0.693 -1.002
C 1.666 -3.048 -1.468
C 1.487 0.649 -1.151
H 3.798 -4.311 -2.334
C -0.358 2.528 2.553
H 2.290 -2.390 -2.077

Rotational constants (GHz): 0.457, 0.119, 0.110